## Geometry (calculated, isolated molecules, Å, at the energy minimum)

### COCNC(=O)NCN, C4H11N3O2

20
COCNC(=O)NCN C4H11N3O2
C 0.8018 0.9516 -0.2125
H 1.0446 -0.6571 2.6946
H -1.6990 0.0564 1.8307
O 1.0289 2.0887 -0.5921
H -1.2517 -0.9857 3.2017
C 0.8284 -0.7147 1.6254
C -1.4562 -0.9644 2.1277
H 0.4287 -0.7697 -2.9968
N 0.5803 -0.0966 -1.0612
H 1.3542 0.7179 -2.7913
N -0.6829 0.9779 -2.8929
H 1.6127 -1.2772 1.1214
H -1.5481 0.5347 -2.6164
H 0.0680 -0.8796 -0.6856
H -2.2950 -1.6171 1.9092
H -0.6369 1.8826 -2.4425
O -0.3468 -1.4609 1.4007
C 0.4559 0.1897 -2.4860
N 0.7481 0.6280 1.1283
H 0.9650 1.3955 1.7375

Rotational constants (GHz): 2.659, 0.958, 0.829

### COCNC(=O)NCO, C4H10N2O3

19
COCNC(=O)NCO C4H10N2O3
H 1.8615 1.9380 1.4433
H -0.3016 0.9187 -2.2424
C -0.6386 0.2445 2.6334
C 0.1910 -0.0669 -0.5343
C 1.1534 1.1164 1.3843
H -1.2979 0.0849 1.7783
H -1.3540 -0.8430 -3.3375
O 0.2348 1.3397 2.4196
O 0.4601 -1.1712 -0.0877
N -0.5148 0.0927 -1.7083
H 0.0886 1.9444 -0.2186
H -1.3188 -1.7917 -1.8345
O 0.4115 -1.7228 -2.9505
H 0.8711 -2.0546 -2.1721
H -0.0760 -0.6735 2.8128
N 0.5586 1.1048 0.0728
H -1.2364 0.4888 3.5058
C -0.7575 -1.1106 -2.4710
H 1.6650 0.1613 1.5065

Rotational constants (GHz): 4.169, 0.774, 0.749

### COCNC(=O)NOC(F)(F)F, C4H7F3N2O3

19
COCNC(=O)NOC(F)(F)F C4H7F3N2O3
N -0.6042 -0.2543 -0.6322
C -1.2425 -1.5465 -0.5500
O -0.4293 -2.5292 0.0202
F 2.4555 1.0885 -0.4545
H 0.1493 -0.1209 -1.2822
H 0.3489 -3.1852 1.7619
H -2.1617 -1.4081 0.0207
C 1.9054 2.1945 -0.9383
O -1.7054 0.6835 1.1388
H -1.1506 -2.2396 1.9443
C -0.2048 -2.3229 1.4052
N -0.0262 1.8575 0.2019
F 2.3799 2.4160 -2.1483
H 0.3823 -1.4202 1.5836
O 0.5506 2.0737 -1.0786
F 2.2398 3.2000 -0.1468
H -1.4667 -1.8914 -1.5550
C -0.8653 0.7187 0.2666
H -0.5549 2.6861 0.4426

Rotational constants (GHz): 1.696, 0.487, 0.445

### COCNC(=O)NP(C)C, C5H13N2O2P

23
COCNC(=O)NP(C)C C5H13N2O2P
H -1.4189 1.1631 -3.7878
H -1.2245 -2.8483 1.6439
C -0.3911 -2.1587 1.7426
C -0.6280 0.6220 -3.2677
H 0.6649 0.1178 2.6696
H 0.3379 0.9742 -3.6324
C 0.7775 -0.8038 0.0763
H -1.1535 3.2367 -1.8770
N 0.6384 0.1815 -0.8912
C 0.5256 -0.7201 3.3555
H 1.5395 0.4435 -1.2649
O 1.8772 -1.2224 0.3885
P -0.8080 0.8832 -1.4674
C -0.3723 2.6558 -1.3865
H -0.7315 -0.4377 -3.4918
N -0.3889 -1.2618 0.6208
H -0.3120 2.9693 -0.3463
H 0.5567 -2.6970 1.7219
O -0.5808 -1.5191 2.9789
H 0.3127 -0.3375 4.3490
H 0.5790 2.8613 -1.8797
H -1.2445 -0.7927 0.3733
H 1.4449 -1.3091 3.3724

Rotational constants (GHz): 2.156, 0.538, 0.520